Conformers of ON[C@H]1CN[C@H]2C[C@H](OC/C=C/c3coc(B(O)O)n3)CC[C@@H]12, calculated (isolated molecules, atoms numbered as in the SMILES, hydrogens last, ±0.1 kcal/mol):

conformer: shape, energy above the lowest (kcal/mol)
1: H24-O1-N2-C3 125°; O1-N2-C3-C4 57°; C7-C8-O9-C10 156°; C8-O9-C10-C11 171°; O9-C10-C11-C12 122°; N5 on C6 axial; O9 on C8 equatorial; C3 on C23 equatorial, 0.00
2: H24-O1-N2-C3 -125°; O1-N2-C3-C4 -174°; C7-C8-O9-C10 164°; C8-O9-C10-C11 -173°; O9-C10-C11-C12 -125°; N5 on C6 axial; O9 on C8 equatorial; C3 on C23 equatorial, 0.91
3: H24-O1-N2-C3 126°; O1-N2-C3-C4 -64°; C7-C8-O9-C10 140°; C8-O9-C10-C11 68°; O9-C10-C11-C12 -120°; N5 on C6 axial; O9 on C8 equatorial; C3 on C23 equatorial, 4.34
4: H24-O1-N2-C3 -58°; O1-N2-C3-C4 61°; C7-C8-O9-C10 84°; C8-O9-C10-C11 74°; O9-C10-C11-C12 -121°; N5 on C6 axial; O9 on C8 equatorial; C3 on C23 equatorial, 5.43
5: H24-O1-N2-C3 -125°; O1-N2-C3-C4 -174°; C7-C8-O9-C10 158°; C8-O9-C10-C11 174°; O9-C10-C11-C12 -4°; N5 on C6 axial; O9 on C8 equatorial; C3 on C23 equatorial, 8.37